Computed geometry (gas phase, Å, at the energy minimum)

37
C12H15F2N5O2Si
C -2.25 -0.94 -1.25
H -0.39 1.21 1.56
H 4.04 1.83 -0.37
N -2.98 -1.93 -0.65
H -0.12 1.68 -3.19
H -2.51 1.35 -3.73
H -2.67 -2.23 0.27
C 1.32 0.50 -1.26
Si 1.65 1.69 0.23
C -0.71 0.96 -2.63
F 1.91 1.14 -2.34
N -0.24 -1.27 0.19
H -3.86 -0.31 -2.51
C 1.13 3.37 -0.38
O 1.11 -2.22 2.19
C -0.13 -2.64 1.93
C -2.82 -0.16 -2.27
H 0.47 -4.29 4.49
N -0.59 -3.51 2.77
F 2.01 -0.67 -1.14
C 0.68 1.25 1.76
O -4.37 -1.77 -0.73
C 3.49 1.59 0.54
H 1.69 3.67 -1.26
H 0.07 3.38 -0.64
C -0.12 0.24 -1.62
N -0.86 -2.17 0.84
C 0.47 -3.64 3.63
H 3.77 0.59 0.86
H 1.28 4.12 0.39
C -2.06 0.77 -2.94
H 0.99 0.29 2.16
C -0.89 -0.71 -0.88
H 0.86 2.01 2.51
H 3.79 2.30 1.31
N 1.51 -2.90 3.34
H -4.67 -2.56 -1.18
SMILES: C[Si](C)(C)C(F)(F)c1cccc(NO)c1/N=N/c1ncno1

60
C19H37NO2Si
H 4.47 1.22 0.64
C 1.53 -0.40 -0.19
C -1.23 2.00 0.03
H 1.17 -3.81 -3.37
C 0.59 0.69 -0.68
C -0.77 4.18 0.53
H 0.91 -1.12 0.36
H 3.44 -2.33 -0.22
H 0.26 -1.86 -2.14
C 2.16 -1.12 -1.40
H -1.45 1.99 2.14
H -1.36 -0.47 2.72
H -3.26 -0.61 -1.04
H -4.33 3.17 2.47
H 4.30 -1.75 -3.07
H 2.27 -0.40 -2.22
C -2.04 2.34 1.29
H -5.29 -1.85 1.67
H -2.75 -0.32 3.81
C 4.51 -0.51 -0.67
H -0.08 0.30 -1.46
C 4.13 -2.44 -2.24
H 1.94 -2.33 -3.92
H -5.65 -0.35 2.54
H 5.11 -2.84 -1.96
H 2.13 0.97 1.36
H 3.10 -4.30 -1.90
H -2.96 -2.07 -0.11
H 5.04 -0.17 -1.56
H 5.27 -0.91 0.01
C -2.77 -1.00 -0.14
H -2.91 4.26 0.74
C -2.41 -0.75 2.87
H -3.98 1.99 0.44
H 3.45 1.37 -0.77
H 3.65 -4.08 -3.56
H -5.84 -0.42 0.80
C -5.22 -0.76 1.63
H -2.44 -1.84 2.98
C 3.55 -1.65 -1.07
H -0.75 5.17 0.06
C 2.58 0.17 0.77
O -0.19 1.15 0.41
H -1.82 1.52 -0.76
H 0.11 4.07 1.16
C 3.79 0.67 -0.01
C 1.84 -3.01 -3.07
O -0.76 3.21 -0.52
H 1.15 1.52 -1.11
H 2.90 -0.60 1.47
N -4.24 2.16 2.49
C 1.25 -2.25 -1.89
Si -3.45 -0.21 1.41
H -2.05 4.30 2.29
C -3.43 1.69 1.34
C 3.21 -3.56 -2.71
C -2.05 3.87 1.29
H -1.70 -0.85 -0.24
H -3.77 1.94 3.36
H 1.10 -2.95 -1.05
SMILES: C[Si](C)(C)[C@@H](N)[C@@H]1CCO[C@H]1OC[C@@H]1CCC[C@@H]2CCCC[C@H]21

60
C19H37NO2Si
C 1.99 2.26 -0.69
H 2.54 1.80 2.53
H -0.38 -1.82 -2.73
H 2.48 5.25 1.93
H -0.18 4.15 -1.45
H -3.81 1.75 1.16
H 1.90 -3.24 -0.26
H -0.90 2.11 -1.16
H -0.64 -4.23 -3.05
H 1.39 -3.24 1.95
C 0.65 -3.83 1.39
H 3.73 4.32 1.09
H 3.03 1.95 -0.60
H 1.64 -5.70 -0.39
H -1.09 5.30 -0.76
C -1.39 3.02 0.81
H -1.07 -3.23 -0.82
C -0.22 -1.49 0.09
C -2.80 3.63 0.80
C -0.92 -1.87 1.41
C -1.48 1.92 -0.25
H -0.06 -5.49 -0.78
H -0.41 -0.01 -1.48
C 0.37 -3.81 -3.00
H 2.63 5.36 0.17
H 0.88 1.30 2.19
H -0.92 -3.50 2.83
C 0.32 -2.49 -2.24
H -1.98 -1.64 1.33
C -0.09 -2.73 -0.79
C -0.74 -3.35 1.77
O -1.03 0.73 0.34
C -0.23 4.01 0.60
C 0.91 -3.69 -0.13
H 1.30 -2.00 -2.26
C 1.29 -4.83 -2.33
H -1.48 -3.96 1.24
C -0.95 -0.35 -0.59
Si 1.51 3.26 0.82
H -0.53 -1.25 2.22
H 1.89 2.83 -1.61
C 1.53 2.16 2.33
C 0.93 -5.02 -0.86
H -0.30 4.75 1.41
H -4.58 2.72 -0.11
C -3.63 2.45 0.34
O -2.83 1.84 -0.67
H -1.24 2.51 1.76
H -1.95 -0.66 -0.89
H 2.32 -4.47 -2.39
H 0.79 -1.14 0.31
H -3.09 4.01 1.78
H 0.80 -4.87 1.69
H 1.26 -5.78 -2.87
H 1.38 1.35 -0.77
C 2.70 4.68 1.02
H 0.69 -3.64 -4.03
N -0.24 4.77 -0.65
H -2.88 4.44 0.07
H 1.19 2.70 3.22
SMILES: C[Si](C)(C)[C@@H](N)[C@H]1CCO[C@@H]1OC[C@H]1CCC[C@H]2CCCC[C@@H]21

31
C9H17N3OSi
H -1.05 -5.17 -0.14
H -1.68 -5.22 2.30
C -1.47 -4.29 1.80
H 0.81 -0.32 -2.05
N -1.57 -3.21 2.55
C 2.34 0.91 0.54
H -1.92 0.43 1.47
C -0.87 -3.03 -0.12
C -1.12 -4.25 0.44
H 2.11 -0.13 0.73
H -2.55 2.07 -0.36
C 1.03 0.73 -2.22
C -1.00 -1.92 0.73
H -0.21 0.33 1.90
N -1.64 1.95 -0.79
C -0.90 0.42 1.06
N -1.33 -2.00 2.01
H 0.72 3.93 -1.54
H -0.61 2.50 0.93
C -0.62 1.66 0.23
H 3.34 0.96 0.11
O -0.76 -0.72 0.19
H 2.37 1.43 1.50
H -0.60 -2.89 -1.16
H -1.72 1.17 -1.43
H 0.27 1.14 -2.89
Si 1.08 1.68 -0.61
H 1.61 4.03 -0.02
C 1.51 3.46 -0.95
H 1.99 0.80 -2.73
H 2.44 3.55 -1.50
SMILES: C[Si](C)(C)[C@@H](N)COc1cccnn1

41
C11H24N2O3Si
H 4.25 -0.01 -0.49
H 2.36 -2.17 -2.53
C 2.63 -2.62 -1.57
N -0.36 -2.30 -0.01
H -4.07 0.42 -0.34
H -2.28 3.13 -2.58
C -0.92 1.67 -0.48
C -2.65 2.14 -2.27
H 1.35 1.62 2.07
H -0.39 1.16 -1.28
H 2.85 0.66 -1.32
H -1.34 -2.18 -0.25
H 2.43 -1.56 2.30
O -3.18 1.42 -3.09
O -2.56 -0.63 -1.29
H -0.27 -2.69 0.92
H -2.88 2.55 -0.23
C -2.29 0.19 0.92
Si 2.25 -1.45 -0.17
H -2.86 0.71 1.70
C 2.70 -2.22 1.47
H 2.06 -3.54 -1.46
O 0.20 -0.09 0.86
N 0.65 2.34 2.17
C 0.39 -1.09 -0.17
C -0.66 1.72 2.05
H 0.80 3.01 1.43
C 3.17 0.16 -0.41
H -2.25 -0.86 1.20
H 3.00 0.84 0.42
C -0.89 0.83 0.82
H -0.46 2.65 -0.35
H 3.69 -2.87 -1.61
H -2.89 -0.40 -2.17
H 2.18 -3.17 1.61
C -2.98 0.41 -0.41
H -0.83 1.09 2.93
C -2.42 1.76 -0.84
H 3.77 -2.42 1.53
H 0.10 -0.68 -1.14
H -1.43 2.50 2.06
SMILES: C[Si](C)(C)[C@@H](N)O[C@@]1(CN)C[C@@H](C=O)[C@@H](O)C1

41
C11H24N2O3Si
C 0.54 1.75 -3.57
H -0.80 -1.16 3.23
C -0.23 1.18 -0.68
N 0.22 2.51 2.06
H 0.44 -1.91 -1.91
H 1.53 -0.17 2.68
C 1.18 -0.30 1.65
C -0.63 1.36 2.39
Si -0.20 0.46 -2.44
N -0.99 2.40 -0.67
H -0.56 1.08 3.44
H -2.05 -1.13 1.97
C -0.29 0.11 1.58
H -1.02 -1.81 -0.21
H -0.31 -3.20 2.09
C -1.95 0.06 -2.93
H -1.97 2.22 -0.84
H 0.56 1.39 -4.60
H -1.66 1.63 2.18
H 1.49 -1.97 0.25
H -0.86 2.89 0.20
C 2.15 -2.54 2.17
C 1.19 -1.80 1.28
H -1.98 -0.39 -3.92
H 0.79 1.44 -0.38
O 3.17 -3.08 1.81
O -0.88 -2.65 0.25
H 1.87 -2.56 3.25
C -0.27 -2.30 1.48
H 1.84 0.28 1.01
H 1.56 1.98 -3.28
C -0.98 -1.12 2.16
H 0.96 -1.43 -3.52
H 1.86 -0.88 -2.11
H 1.19 2.30 2.29
H -0.04 2.67 -3.53
H -2.57 0.96 -2.96
H -0.04 3.30 2.64
H -2.41 -0.64 -2.23
O -0.73 0.15 0.21
C 0.86 -1.08 -2.49
SMILES: C[Si](C)(C)[C@@H](N)O[C@@]1(CN)C[C@@H](O)[C@H](C=O)C1